Vibrations, calculated (gas phase, harmonic)

COC(=O)CC(=O)c1ccc(F)cc1, C10H9FO3

Frequencies (harmonic, cm-1): 24, 42, 64, 95, 113, 149, 163, 210, 279, 306, 338, 393, 411, 423, 471, 505, 533, 614, 628, 643, 709, 728, 805, 837, 845, 861, 877, 960, 979, 998, 1031, 1052, 1074, 1117, 1176, 1179, 1186, 1220, 1271, 1275, 1305, 1327, 1333, 1340, 1443, 1465, 1479, 1497, 1507, 1551, 1638, 1652, 1745, 1795, 3068, 3084, 3145, 3151, 3186, 3200, 3208, 3220, 3221
Zero-point energy: 4.721 eV
Entropy at 298.15 K (vibrations below 60 cm^-1 counted as 60): 474.9 J/(mol K)
Rotational constants (GHz): 1.147, 0.412, 0.357

O=C(Nc1cccc2cncnc12)[C@@H]1C[C@@H]2NCCCC[C@@H]2N1, C17H21N5O

Frequencies (harmonic, cm-1): 15, 23, 51, 75, 81, 95, 142, 170, 174, 220, 234, 267, 277, 288, 296, 314, 384, 401, 419, 426, 438, 460, 473, 503, 519, 536, 555, 560, 587, 638, 657, 666, 675, 740, 765, 773, 780, 822, 827, 830, 835, 847, 861, 866, 899, 912, 924, 929, 944, 948, 963, 985, 997, 1004, 1010, 1025, 1044, 1062, 1068, 1073, 1110, 1113, 1123, 1144, 1165, 1174, 1190, 1213, 1218, 1225, 1231, 1249, 1254, 1278, 1286, 1289, 1290, 1317, 1332, 1340, 1349, 1357, 1375, 1377, 1387, 1401, 1409, 1414, 1415, 1419, 1432, 1446, 1481, 1485, 1493, 1495, 1496, 1500, 1506, 1516, 1568, 1618, 1630, 1660, 1738, 2934, 2971, 3005, 3013, 3026, 3039, 3061, 3071, 3073, 3075, 3079, 3092, 3125, 3151, 3184, 3190, 3202, 3246, 3488, 3536, 3574
Zero-point energy: 10.167 eV
Entropy at 298.15 K (vibrations below 60 cm^-1 counted as 60): 573.2 J/(mol K)
Rotational constants (GHz): 0.406, 0.201, 0.168

O=C(Nc1cccc2cncnc12)[C@@H]1C[C@H]2NCCCC[C@H]2N1, C17H21N5O

Frequencies (harmonic, cm-1): 12, 16, 30, 69, 80, 100, 146, 165, 174, 191, 238, 247, 261, 280, 303, 313, 333, 377, 417, 425, 438, 472, 476, 507, 528, 541, 554, 563, 586, 598, 653, 665, 688, 721, 732, 770, 781, 792, 823, 829, 832, 842, 851, 869, 885, 899, 923, 931, 950, 957, 971, 990, 999, 1005, 1010, 1024, 1051, 1070, 1082, 1099, 1113, 1121, 1124, 1140, 1166, 1171, 1189, 1197, 1223, 1231, 1238, 1245, 1268, 1278, 1285, 1290, 1307, 1324, 1326, 1334, 1349, 1358, 1367, 1385, 1390, 1398, 1407, 1409, 1415, 1418, 1432, 1461, 1481, 1489, 1492, 1494, 1496, 1504, 1506, 1513, 1566, 1618, 1630, 1660, 1742, 3004, 3008, 3011, 3020, 3024, 3027, 3037, 3055, 3061, 3069, 3074, 3086, 3142, 3153, 3185, 3192, 3202, 3246, 3488, 3520, 3550
Zero-point energy: 10.157 eV
Entropy at 298.15 K (vibrations below 60 cm^-1 counted as 60): 579.1 J/(mol K)
Rotational constants (GHz): 0.443, 0.152, 0.128

CP(C)[C@@H]1NC[C@@H]2NCCC[C@@H]21, C9H19N2P

Frequencies (harmonic, cm-1): 51, 79, 109, 126, 186, 196, 205, 213, 222, 273, 318, 324, 329, 399, 443, 482, 565, 627, 638, 685, 726, 753, 762, 808, 822, 841, 869, 873, 904, 912, 929, 951, 956, 962, 1020, 1037, 1061, 1068, 1105, 1134, 1151, 1183, 1192, 1227, 1236, 1261, 1290, 1301, 1304, 1310, 1326, 1331, 1350, 1352, 1375, 1388, 1399, 1420, 1437, 1468, 1470, 1477, 1484, 1486, 1493, 1501, 1504, 1531, 2912, 3012, 3016, 3019, 3031, 3033, 3038, 3045, 3049, 3073, 3081, 3086, 3092, 3105, 3106, 3121, 3124, 3527, 3575
Zero-point energy: 7.579 eV
Entropy at 298.15 K (vibrations below 60 cm^-1 counted as 60): 463.8 J/(mol K)
Rotational constants (GHz): 1.615, 0.527, 0.453